**Deprotonation enthalpies (calculated, isolated molecules, 298.15 K, ±0.5 kcal/mol)**

O=C(O)C1CC(O)CO1

| ion formed | atom | deprotonation enthalpy (kcal/mol) |
| --- | --- | --- |
| O=C([O-])C1CC(O)CO1 | O | 331.6 |
| O=C(O)C1CC([O-])CO1 | O | 358.6 |
| O=C(O)[C-]1CC(O)CO1 | C | 367.0 |

O=C(O)C1CC(S)CO1

| ion formed | atom | deprotonation enthalpy (kcal/mol) |
| --- | --- | --- |
| O=C([O-])C1CC(S)CO1 | O | 337.2 |
| O=C(O)C1CC([S-])CO1 | S | 337.3 |
| O=C(O)[C-]1CC(S)CO1 | C | 366.3 |

O=C(O)C1CC([N+](=O)[O-])CO1

| ion formed | atom | deprotonation enthalpy (kcal/mol) |
| --- | --- | --- |
| O=C([O-])C1CC([N+](=O)[O-])CO1 | O | 330.4 |
| O=C(O)C1C[C-]([N+](=O)[O-])CO1 | C | 341.7 |
| O=C(O)[C-]1CC([N+](=O)[O-])CO1 | C | 358.8 |

O=C(O)C1CCOC1

| ion formed | atom | deprotonation enthalpy (kcal/mol) |
| --- | --- | --- |
| O=C([O-])C1CCOC1 | O | 340.9 |
| O=C(O)[C-]1CCOC1 | C | 364.4 |

O=C(O)C1COC(Br)C1

| ion formed | atom | deprotonation enthalpy (kcal/mol) |
| --- | --- | --- |
| O=C([O-])C1COC(Br)C1 | O | 334.1 |
| O=C(O)[C-]1COC(Br)C1 | C | 356.7 |

O=C(O)C1COC(C(=O)O)C1

| ion formed | atom | deprotonation enthalpy (kcal/mol) |
| --- | --- | --- |
| O=C(O)C1COC(C(=O)[O-])C1 | O | 321.9 |
| O=C([O-])C1COC(C(=O)O)C1 | O | 331.2 |
| O=C(O)[C-]1COC(C(=O)O)C1 | C | 351.9 |
| O=C(O)[C-]1CC(C(=O)O)CO1 | C | 366.0 |

O=C(O)C1COC(Cl)C1

| ion formed | atom | deprotonation enthalpy (kcal/mol) |
| --- | --- | --- |
| O=C([O-])C1COC(Cl)C1 | O | 335.1 |
| O=C(O)[C-]1COC(Cl)C1 | C | 357.9 |

O=C(O)C1COC(OP(=O)(O)O)C1

| ion formed | atom | deprotonation enthalpy (kcal/mol) |
| --- | --- | --- |
| O=C(O)C1COC(OP(=O)([O-])O)C1 | O | 326.1 |

O=C(O)C1COC(O[N+](=O)[O-])C1

| ion formed | atom | deprotonation enthalpy (kcal/mol) |
| --- | --- | --- |
| O=C([O-])C1COC(O[N+](=O)[O-])C1 | O | 332.1 |
| O=C(O)[C-]1COC(O[N+](=O)[O-])C1 | C | 353.5 |

O=C(O)C1COC([N+](=O)[O-])C1

| ion formed | atom | deprotonation enthalpy (kcal/mol) |
| --- | --- | --- |
| O=C([O-])C1COC([N+](=O)[O-])C1 | O | 331.3 |
| O=C(O)C1CO[C-]([N+](=O)[O-])C1 | C | 352.9 |
| O=C(O)[C-]1COC([N+](=O)[O-])C1 | C | 353.3 |

O=C(OO)C1CC(S)CO1

| ion formed | atom | deprotonation enthalpy (kcal/mol) |
| --- | --- | --- |
| O=C(OO)C1CC([S-])CO1 | S | 339.6 |
| O=C(O[O-])C1CC(S)CO1 | O | 351.8 |
| O=C(OO)[C-]1CC(S)CO1 | C | 357.9 |

O=CC1CC(Br)CO1

| ion formed | atom | deprotonation enthalpy (kcal/mol) |
| --- | --- | --- |
| O=C[C-]1CC(Br)CO1 | C | 359.0 |